**Computed enthalpies of isomers (isolated molecules, 298.15 K)**

C7H12BrCl (±0.018 eV):

isomer: relative enthalpy (eV)
- Cl[C@@H](Br)CCC1CCC1: 0.329
- C=CCCC[C@@H](Br)CCl: 0.000
- ClC[C@@H](Br)CCC1CC1: 0.240
- Cl[C@@H](CCBr)C1CCC1: 0.071

C8H15Br (±0.008 eV):

- CC[C@@H]1CCC[C@H](Br)C1: 0.000
- CC[C@@H]1CCC[C@@H](Br)C1: 0.015

C14H22F3N3O2Si (±0.014 eV):

- C[Si](C)(C)N1CC[C@@]2(Nc3ccc[nH]3)[C@@H](OC(F)(F)F)OC[C@H]12: 0.596
- C[Si](C)(C)N1CC[C@@]2(Nc3ccc[nH]3)[C@H](OC(F)(F)F)OC[C@H]12: 0.678
- C[Si](C)(C)N1CC[C@@]2(Nc3ccc[nH]3)[C@@H](OC(F)(F)F)OC[C@@H]12: 0.112
- C[Si](C)(C)N1CC[C@@]2(Nc3ccc[nH]3)[C@H](OC(F)(F)F)OC[C@@H]12: 0.000

C11H18N4OS (±0.012 eV):

- CCn1cc(/N=N/[C@@H]2CC[C@@](C)(O)C2)nc1S: 0.107
- CCn1cc(/N=N/[C@@H]2CC[C@](C)(O)C2)nc1S: 0.000

C11H17N3O5S (±0.013 eV):

- COC(=O)[C@@H]1C[C@H](Oc2cc(O)no2)[C@H](SC)N1CN: 0.113
- COC(=O)[C@@H]1C[C@@H](Oc2cc(O)no2)[C@H](SC)N1CN: 0.048
- COC(=O)[C@@H]1C[C@@H](Oc2cc(O)no2)[C@@H](SC)N1CN: 0.110
- COC(=O)[C@@H]1C[C@H](Oc2cc(O)no2)[C@@H](SC)N1CN: 0.000

C5H8 (±0.007 eV):

- C=C/C=C/C: 0.000
- C=C/C=C\C: 0.056

C12H12O2 (±0.01 eV):

- C=C/C=C(\C(=O)O)c1ccc(C)cc1: 0.051
- C=C/C=C(/C(=O)O)c1ccc(C)cc1: 0.000

C5H10F2O2S (±0.02 eV):

- CS(=O)(=O)CCCC(F)F: 0.000
- CO[C@@](O)(CC(F)F)SC: 0.236
- CO[C@@](O)(CSC)C(F)F: 0.285